Calculated positions (bohr), a relaxed molecule. Atoms in the order of the SMILES, hydrogens last

OCC/C=C(/O)CBr

Double bond: C4=C5

17
OCC/C=C(/O)CBr
O 2.170 -1.047 -3.168
C -0.374 -1.811 -3.495
C -2.162 -0.348 -1.769
C -1.680 -0.912 0.964
C -0.177 0.398 2.516
O -0.001 -0.305 4.999
C 1.250 2.710 1.813
Br 4.866 2.187 2.478
H 2.681 -1.500 -1.485
H -0.579 -3.842 -3.170
H -0.829 -1.430 -5.463
H -1.962 1.659 -2.182
H -4.103 -0.867 -2.236
H -2.595 -2.554 1.776
H 1.634 0.195 5.622
H 1.123 3.151 -0.179
H 0.737 4.318 2.978